Proton affinities (computed, gas phase, 298.15 K, ±0.5 kcal/mol)

**CC(=O)C1CCN([N+](=O)[O-])CC1**

ion formed	atom	proton affinity (kcal/mol)
CC(=O)C1CC[NH+]([N+](=O)[O-])CC1	N	204.0
CC(=[OH+])C1CCN([N+](=O)[O-])CC1	O	192.0

**CC(=O)C1CCNCC1**

ion formed	atom	proton affinity (kcal/mol)
CC(=O)C1CC[NH2+]CC1	N	231.2

**CC(=O)N1CCC(C#N)CC1**

ion formed	atom	proton affinity (kcal/mol)
CC(=[OH+])N1CCC(C#N)CC1	O	215.4
CC(=O)N1CCC(C#[NH+])CC1	N	190.2

**CC(=O)N1CCC(C(C)C)CC1**

ion formed	atom	proton affinity (kcal/mol)
CC(=[OH+])N1CCC(C(C)C)CC1	O	222.8